## Computed heats of reaction (gas phase, 298.15 K, ±0.03 eV)

reaction	ΔH (eV)	Gibbs energy of reaction (eV)
CNC(=O)C(N)c1ccccc1 + C → CNC(C)=O + NCc1ccccc1	0.291	0.124
CNC(=O)C(N)c1cccs1 + O[N+](=O)[O-] → CNC(=O)C(N)c1sccc1[N+](=O)[O-] + O	-1.282	-1.189
COC(=O)C(N)C(=O)NCC(=O)O + C → CC(N)C(=O)NCC(=O)O + COC=O	0.277	0.221
COC(=O)C(N)C(=O)NCC(C)(C)C + ClCl → COC(=O)C(N)(Cl)C(=O)NCC(C)(C)C + Cl	-1.332	-1.281
COC(=O)C(N)C(=O)NCC(C)C + ClCl → COC(=O)C(N)(Cl)C(=O)NCC(C)C + Cl	-1.306	-1.254
COC(=O)C(N)C(=O)NCC(N)=O + ClCl → NC(=O)CNC(=O)C(N)C(=O)OCCl + Cl	-1.119	-1.082